## Computed geometry (isolated molecules, Å, at the energy minimum)

31
C14H15NS
C -2.7825 -0.6718 2.9858
H 1.7515 -3.4528 -0.1002
C 1.4961 -1.5157 -0.9761
H -2.6408 0.4188 -0.7120
C -2.6801 0.1136 0.3262
C 3.0386 3.2807 -1.9070
S 3.5427 1.6192 -2.3652
H 2.2617 -3.3520 -1.7873
C 0.5225 -0.8663 -0.2052
H -4.5366 -0.9343 0.1029
C 2.4224 -0.7343 -1.6378
H -0.8409 2.1177 0.0519
H -2.8180 -0.9715 4.0238
H -4.6300 -1.6386 2.4747
C 1.5183 -3.0125 -1.0696
H 3.1923 -1.1792 -2.2542
H -0.9235 0.3811 3.2008
H 2.0266 3.4783 -2.2459
H 0.0429 1.7546 1.5133
C -3.8000 -1.0462 2.1173
N 1.4234 1.2768 -0.7816
C -1.7147 0.0915 2.5212
H 3.0932 3.4121 -0.8311
C 2.3447 0.6596 -1.5056
H 0.5434 -3.3910 -1.3747
C -3.7465 -0.6500 0.7837
H -0.2243 -1.4396 0.3265
C 0.5182 0.5149 -0.1369
C -0.4886 1.2958 0.6771
C -1.6504 0.4927 1.1891
H 3.7388 3.9482 -2.4039
SMILES: CSc1cc(C)cc(Cc2ccccc2)n1